A distorted molecule, calculated positions (Å) and forces (kJ/mol/Å, ±0.9). Atoms in the order of the SMILES, hydrogens last

**C=CC[C@@H](C=C)C[C@H](C=C)C(F)(F)F**

Energy above the relaxed shape: 643.7 kJ/mol

29
positions, forces
C -0.034 3.362 -1.774 -232.4 -313.2 216.8
C -0.729 2.650 -0.779 367.4 486.9 213.2
C -1.558 1.483 -0.853 608.0 -285.7 -240.3
C -0.895 0.285 0.024 -344.9 -93.6 -481.3
C -2.028 -0.891 0.099 1409.0 955.6 -2581.6
C -2.528 -1.249 0.992 -1152.7 -883.3 2568.9
C 0.348 -0.093 -0.735 95.9 -257.5 111.6
C 1.139 -1.227 0.128 -393.8 253.8 239.5
C 1.576 -0.526 1.398 -298.6 -456.6 422.5
C 1.149 -0.979 2.688 -86.5 -110.7 -584.1
C 2.176 -1.822 -0.612 517.6 71.1 351.3
F 2.778 -2.837 0.088 17.6 47.5 59.2
F 1.888 -2.325 -1.667 -310.9 -326.0 -676.7
F 3.160 -0.941 -0.958 35.0 59.3 93.5
H -0.117 2.833 -2.704 19.8 56.5 -85.7
H 0.579 4.224 -1.616 13.5 11.3 10.2
H -0.481 3.047 0.368 -92.1 -84.1 -275.2
H -2.419 1.626 -0.484 -632.5 118.3 242.3
H -1.601 1.232 -1.919 -36.1 -49.5 16.1
H -0.828 0.675 0.954 86.9 89.4 292.4
H -2.241 -1.358 -1.033 53.6 116.3 273.5
H -2.233 -0.853 2.104 -72.3 -64.2 -244.6
H -3.174 -2.110 1.101 -38.6 16.8 -24.2
H 1.031 0.747 -0.865 -16.6 -4.9 -12.7
H 0.110 -0.576 -1.707 -7.2 62.2 43.9
H 0.420 -2.039 0.466 71.6 85.7 -72.5
H 2.260 0.197 1.394 247.9 282.8 -45.2
H 0.422 -1.815 2.764 48.0 44.4 -54.2
H 1.352 -0.664 3.628 123.4 171.1 222.9